Calculated bond lengths and angles of CC(=O)CCC(=O)OC(C)=O (isolated molecules, atoms numbered as in the SMILES, hydrogens last):

bond	length (Å)
C1-C2	1.503
C2=O3	1.213
C2-C4	1.514
C4-C5	1.515
C5-C6	1.504
C6=O7	1.200
C6-O8	1.357
O8-C9	1.402
C9-C10	1.497
C9=O11	1.190
C1-H12	1.091
C1-H13	1.089
C1-H14	1.085
C4-H15	1.092
C4-H16	1.091
C5-H17	1.086
C5-H18	1.091
C10-H19	1.087
C10-H20	1.087
C10-H21	1.085

angle	value (degrees)
C1-C2-O3	122.2
C1-C2-C4	116.7
O3-C2-C4	121.0
C2-C4-C5	111.5
C4-C5-C6	110.3
C5-C6-O7	124.9
C5-C6-O8	111.2
O7-C6-O8	123.8
C6-O8-C9	120.1
O8-C9-C10	116.1
O8-C9-O11	117.6
C10-C9-O11	126.1